# Conformers, computed (gas phase, atoms numbered as in the SMILES, hydrogens last, ±0.1 kcal/mol)

## CO[C@H]1C[C@H]1C(N)=O

| conformer | shape | relative energy (kcal/mol) |
| --- | --- | --- |
| 1 | C1-O2-C3-C4 -157°; C4-C5-C6-N7 38°; C5-C6-N7-H16 173°; hydrogen bond N7-H···O2 2.08 Å | 0.00 |
| 2 | C1-O2-C3-C4 80°; C4-C5-C6-N7 52°; C5-C6-N7-H16 23°; hydrogen bond N7-H···O2 1.98 Å | 0.62 |
| 3 | C1-O2-C3-C4 -158°; C4-C5-C6-N7 -21°; C5-C6-N7-H16 -5° | 2.72 |

## CO[C@H]1C[C@@H]1C(N)=O

| conformer | shape | relative energy (kcal/mol) |
| --- | --- | --- |
| 1 | C1-O2-C3-C4 -154°; C4-C5-C6-N7 152°; C5-C6-N7-H16 -13° | 0.00 |
| 2 | C1-O2-C3-C4 84°; C4-C5-C6-N7 152°; C5-C6-N7-H16 12° | 0.38 |

## CO[C@H]1C[C@H]1/C=N/O

| conformer | shape | relative energy (kcal/mol) |
| --- | --- | --- |
| 1 | C1-O2-C3-C4 -155°; C4-C5-C6-N7 -146°; C6-N7-O8-H17 -179° | 0.00 |
| 2 | C1-O2-C3-C4 83°; C4-C5-C6-N7 -143°; C6-N7-O8-H17 179° | 0.79 |

## CO[C@H]1C[C@H]1/C=N\O

| conformer | shape | relative energy (kcal/mol) |
| --- | --- | --- |
| 1 | C1-O2-C3-C4 -155°; C4-C5-C6-N7 -147°; C6-N7-O8-H17 179° | 0.00 |
| 2 | C1-O2-C3-C4 82°; C4-C5-C6-N7 -136°; C6-N7-O8-H17 -180° | 0.92 |

## CO[C@H]1C[C@@H]1/C=N/O

| conformer | shape | relative energy (kcal/mol) |
| --- | --- | --- |
| 1 | C1-O2-C3-C4 -154°; C4-C5-C6-N7 -9°; C6-N7-O8-H17 -178° | 0.00 |
| 2 | C1-O2-C3-C4 82°; C4-C5-C6-N7 -1°; C6-N7-O8-H17 -179° | 0.54 |
| 3 | C1-O2-C3-C4 84°; C4-C5-C6-N7 144°; C6-N7-O8-H17 180° | 0.78 |

## CO[C@H]1C[C@@H]1/C=N\O

| conformer | shape | relative energy (kcal/mol) |
| --- | --- | --- |
| 1 | C1-O2-C3-C4 -150°; C4-C5-C6-N7 157°; C6-N7-O8-H17 -179° | 0.00 |
| 2 | C1-O2-C3-C4 83°; C4-C5-C6-N7 142°; C6-N7-O8-H17 -180° | 0.94 |
| 3 | C1-O2-C3-C4 -154°; C4-C5-C6-N7 -38°; C6-N7-O8-H17 179° | 1.41 |
| 4 | C1-O2-C3-C4 84°; C4-C5-C6-N7 -37°; C6-N7-O8-H17 180° | 1.96 |